# Electron affinities of radicals (calculated, isolated molecules, 298.15 K, ±0.02 eV)

| radical | anion | electron affinity (eV) |
| --- | --- | --- |
| N#C[C]1CCN([N+](=O)[O-])C(=O)C1 | N#C[C-]1CCN([N+](=O)[O-])C(=O)C1 | 2.229 |
| N#CC1[CH]C(=O)N([N+](=O)[O-])CC1 | N#CC1[CH-]C(=O)N([N+](=O)[O-])CC1 | 2.894 |